Electron affinities of radicals (calculated, gas phase, 298.15 K, machine-learned potential, ±0.03 eV)

radical	anion	electron affinity (eV)
COC(=O)[CH]NC(=O)c1cccc(Cl)c1	COC(=O)[CH-]NC(=O)c1cccc(Cl)c1	1.940
COC(=O)C[N]C(=O)c1cccc(Cl)c1	COC(=O)C[N-]C(=O)c1cccc(Cl)c1	3.354